Electron affinities of radicals (computed, isolated molecules, 298.15 K, from a machine-learned potential, ±2 kJ/mol):

radical: anion; electron affinity (kJ/mol)
[NH]CC1CCC(Cc2ccccc2)CC1: [NH-]CC1CCC(Cc2ccccc2)CC1; 79
[NH]C1CCC(Cc2ccccc2)CC1: [NH-]C1CCC(Cc2ccccc2)CC1; 90
[NH]CC1CCC(C=O)CC1: [NH-]CC1CCC(C=O)CC1; 93
[NH]CC1CCC(Cl)CC1: [NH-]CC1CCC(Cl)CC1; 97
[NH]CC1CCC(C(F)(F)F)CC1: [NH-]CC1CCC(C(F)(F)F)CC1; 98
[NH]C1CCC(S)CC1: [NH-]C1CCC(S)CC1; 104
[NH]C1CCC(C(F)(F)F)CC1: [NH-]C1CCC(C(F)(F)F)CC1; 112
[NH]C1CCC(C=O)CC1: [NH-]C1CCC(C=O)CC1; 112
O=C(O)[C]1CCC(C2CC2)CC1: O=C(O)[C-]1CCC(C2CC2)CC1; 154
O=C[C]1CCC(Cc2ccccc2)CC1: O=C[C-]1CCC(Cc2ccccc2)CC1; 161
O=C(O)[C]1CCC(Cc2ccccc2)CC1: O=C(O)[C-]1CCC(Cc2ccccc2)CC1; 161
NC1CC[C](C=O)CC1: NC1CC[C-](C=O)CC1; 163
NCC1CC[C](C=O)CC1: NCC1CC[C-](C=O)CC1; 163
O=C(O)[C]1CCC(CO)CC1: O=C(O)[C-]1CCC(CO)CC1; 165
NC1CCC([S])CC1: NC1CCC([S-])CC1; 210
[O]C(=O)C1CCC(C2CC2)CC1: O=C([O-])C1CCC(C2CC2)CC1; 325
[O]C(=O)C1CCC(Cc2ccccc2)CC1: O=C([O-])C1CCC(Cc2ccccc2)CC1; 328
[O]C(=O)C1CCC(CO)CC1: O=C([O-])C1CCC(CO)CC1; 339